# Geometry and vibrations of CO[C@@]1(P(C)C)[C@@H]2[C@H](S(N)(=O)=O)CCC[C@@H]21, C10H20NO3PS, calculated (isolated molecules, Å, at the energy minimum)

36
C10H20NO3PS
H 1.69 1.52 3.75
H 0.65 0.54 4.64
H 0.55 -1.56 2.29
C -0.07 -1.63 -0.82
H 1.54 -2.74 -1.68
H -1.00 2.83 -0.14
H -3.25 -0.52 0.55
H 2.69 -0.60 1.86
C -0.48 -1.05 0.51
H -0.53 3.40 -1.75
N 1.13 0.68 3.76
H 3.34 -1.82 -0.17
O -2.09 -0.32 -1.17
H 2.11 0.30 0.46
H -1.38 -1.46 0.94
C -0.74 -0.28 -0.76
H -2.61 1.10 0.27
P 0.23 1.16 -1.41
H -0.73 -2.40 -1.19
H -1.93 2.32 -1.58
C 1.41 -1.80 -1.13
H 0.48 -0.04 -3.52
H 2.11 -2.75 0.68
C 2.29 -1.82 0.12
H 1.76 -1.01 -1.79
H 0.23 1.69 -3.77
C -0.94 2.56 -1.19
O 0.29 1.86 1.74
C -3.00 0.21 -0.22
C 0.58 -0.75 1.55
H -1.15 0.65 -3.37
C 2.00 -0.63 1.02
C -0.09 0.83 -3.19
S 0.06 0.67 2.50
H -3.91 0.47 -0.77
O -1.23 0.38 3.04

Vibrational wavenumbers, cm⁻¹: 44, 72, 86, 107, 120, 125, 160, 172, 183, 197, 202, 214, 227, 235, 263, 276, 294, 305, 330, 363, 382, 390, 430, 445, 479, 502, 535, 573, 610, 644, 653, 696, 726, 772, 818, 839, 851, 879, 889, 901, 912, 916, 927, 964, 974, 996, 1029, 1061, 1078, 1090, 1110, 1122, 1143, 1167, 1182, 1184, 1209, 1224, 1231, 1276, 1284, 1299, 1308, 1324, 1339, 1358, 1378, 1384, 1387, 1401, 1435, 1465, 1474, 1476, 1484, 1488, 1491, 1498, 1506, 1507, 1517, 1592, 3021, 3028, 3032, 3036, 3040, 3048, 3059, 3084, 3093, 3101, 3115, 3117, 3122, 3126, 3140, 3152, 3170, 3186, 3536, 3648
Zero-point energy: 796 kJ/mol
Entropy at 298.15 K (vibrations below 60 cm^-1 counted as 60): 559.5 J/(mol K)
Rotational constants (GHz): 0.604, 0.396, 0.331